Calculated conformers (isolated molecules, atoms numbered as in the SMILES, hydrogens last, machine-learned potential, ±0.4 kJ/mol):

C1C[C@H]2CCSC[C@H]2CCS1

conformer	shape	ΔE (kJ/mol)
1	differs in other angles	0.00
2	differs in other angles	2.41
3	differs in other angles	2.85
4	differs in other angles	5.42
5	differs in other angles	7.07

C1C[C@H]2CCSC[C@@H]2CCS1

conformer	shape	ΔE (kJ/mol)
1	C2 on C3 equatorial; C9 on C8 equatorial	0.00
2	differs in other angles	4.53
3	differs in other angles	16.20
4	differs in other angles	22.04
5	differs in other angles	24.77